Calculated tautomeric equilibria (gas phase, 298.15 K, ±2 kJ/mol)

tautomer A: tautomer B; ΔH (A to B) (kJ/mol); ΔG (A to B) (kJ/mol)
Clc1cc(Cc2ccccc2)n[nH]1: Clc1cc(Cc2ccccc2)[nH]n1; -6.0; -5.7
N#CN1CC(Cc2ccccc2)CC1=O: N#CN1CC(Cc2ccccc2)C=C1O; 98.3; 96.5
NC(=O)CC(=O)Nc1ccccc1: N=C(O)CC(=O)Nc1ccccc1; 59.6; 60.9
NC(=O)CC(=O)Nc1ccccc1: NC(O)=CC(=O)Nc1ccccc1; 35.5; 39.5
NC(=O)CC(=O)Nc1ccccc1: NC(=O)C=C(O)Nc1ccccc1; 37.6; 40.3
NC(=O)CC(=O)Nc1ccccc1: NC(=O)CC(O)=Nc1ccccc1; 53.1; 53.0